# Computed effects of one substituent (isolated molecules, 298.15 K, ±2 kJ/mol)

## Bond dissociation enthalpy

| substituent | molecule | product | bond dissociation enthalpy (kJ/mol) |
| --- | --- | --- | --- |
| vinyl | C=CC1CN(C(F)(F)F)CCO1 | C=C[C]1CN(C(F)(F)F)CCO1 + [H] | 349 |
| phenyl | FC(F)(F)N1CCOC(c2ccccc2)C1 | FC(F)(F)N1CCO[C](c2ccccc2)C1 + [H] | 357 |
| ethynyl | C#CC1CN(C(F)(F)F)CCO1 | C#C[C]1CN(C(F)(F)F)CCO1 + [H] | 365 |
| cyano | N#CC1CN(C(F)(F)F)CCO1 | N#C[C]1CN(C(F)(F)F)CCO1 + [H] | 373 |
| methylthio | CSC1CN(C(F)(F)F)CCO1 | CS[C]1CN(C(F)(F)F)CCO1 + [H] | 388 |
| tert-butyl | CC(C)(C)C1CN(C(F)(F)F)CCO1 | CC(C)(C)[C]1CN(C(F)(F)F)CCO1 + [H] | 394 |
| dimethylamino | CN(C)C1CN(C(F)(F)F)CCO1 | CN(C)[C]1CN(C(F)(F)F)CCO1 + [H] | 395 |
| mercapto | FC(F)(F)N1CCOC(S)C1 | FC(F)(F)N1CCO[C](S)C1 + [H] | 396 |
| acetamido | CC(=O)NC1CN(C(F)(F)F)CCO1 | CC(=O)N[C]1CN(C(F)(F)F)CCO1 + [H] | 397 |
| cyclopropyl | FC(F)(F)N1CCOC(C2CC2)C1 | FC(F)(F)N1CCO[C](C2CC2)C1 + [H] | 398 |
| hydroxy | OC1CN(C(F)(F)F)CCO1 | O[C]1CN(C(F)(F)F)CCO1 + [H] | 399 |
| amino | NC1CN(C(F)(F)F)CCO1 | N[C]1CN(C(F)(F)F)CCO1 + [H] | 400 |
| methylsulfonyl | CS(=O)(=O)C1CN(C(F)(F)F)CCO1 | CS(=O)(=O)[C]1CN(C(F)(F)F)CCO1 + [H] | 400 |
| methoxy | COC1CN(C(F)(F)F)CCO1 | CO[C]1CN(C(F)(F)F)CCO1 + [H] | 401 |
| bromo | FC(F)(F)N1CCOC(Br)C1 | FC(F)(F)N1CCO[C](Br)C1 + [H] | 402 |
| isopropyl | CC(C)C1CN(C(F)(F)F)CCO1 | CC(C)[C]1CN(C(F)(F)F)CCO1 + [H] | 402 |
| methyl | CC1CN(C(F)(F)F)CCO1 | C[C]1CN(C(F)(F)F)CCO1 + [H] | 403 |
| benzyl | FC(F)(F)N1CCOC(Cc2ccccc2)C1 | FC(F)(F)N1CCO[C](Cc2ccccc2)C1 + [H] | 404 |
| ethyl | CCC1CN(C(F)(F)F)CCO1 | CC[C]1CN(C(F)(F)F)CCO1 + [H] | 404 |
| aminomethyl | NCC1CN(C(F)(F)F)CCO1 | NC[C]1CN(C(F)(F)F)CCO1 + [H] | 406 |
| chloro | FC(F)(F)N1CCOC(Cl)C1 | FC(F)(F)N1CCO[C](Cl)C1 + [H] | 406 |
| trifluoromethyl | FC(F)(F)C1CN(C(F)(F)F)CCO1 | FC(F)(F)[C]1CN(C(F)(F)F)CCO1 + [H] | 406 |
| hydroxymethyl | OCC1CN(C(F)(F)F)CCO1 | OC[C]1CN(C(F)(F)F)CCO1 + [H] | 407 |
| H | FC(F)(F)N1CCOCC1 | FC(F)(F)N1C[CH]OCC1 + [H] | 408 |
| fluoro | FC1CN(C(F)(F)F)CCO1 | F[C]1CN(C(F)(F)F)CCO1 + [H] | 410 |
| acetoxy | CC(=O)OC1CN(C(F)(F)F)CCO1 | CC(=O)O[C]1CN(C(F)(F)F)CCO1 + [H] | 417 |

## Deprotonation enthalpy

| substituent | molecule | product | deprotonation enthalpy (kJ/mol) |
| --- | --- | --- | --- |
| nitro | NCCNC(=O)C(N)[N+](=O)[O-] | NCC[N-]C(=O)C(N)[N+](=O)[O-] | 1430 |
| cyano | N#CC(N)C(=O)NCCN | N#CC(N)C(=O)[N-]CCN | 1430 |
| methylsulfonyl | CS(=O)(=O)C(N)C(=O)NCCN | CS(=O)(=O)C(N)C(=O)[N-]CCN | 1432 |
| carboxy | NCCNC(=O)C(N)C(=O)O | NCC[N-]C(=O)C(N)C(=O)O | 1434 |
| carbamoyl | NCCNC(=O)C(N)C(N)=O | NCC[N-]C(=O)C(N)C(N)=O | 1445 |
| trifluoromethyl | NCCNC(=O)C(N)C(F)(F)F | NCC[N-]C(=O)C(N)C(F)(F)F | 1447 |
| formyl | NCCNC(=O)C(N)C=O | NCC[N-]C(=O)C(N)C=O | 1448 |
| bromo | NCCNC(=O)C(N)Br | NCC[N-]C(=O)C(N)Br | 1451 |
| 4-chlorophenyl | NCCNC(=O)C(N)c1ccc(Cl)cc1 | NCC[N-]C(=O)C(N)c1ccc(Cl)cc1 | 1456 |
| chloro | NCCNC(=O)C(N)Cl | NCC[N-]C(=O)C(N)Cl | 1456 |
| hydroxy | NCCNC(=O)C(N)O | NCC[N-]C(=O)C(N)O | 1462 |
| fluoro | NCCNC(=O)C(N)F | NCC[N-]C(=O)C(N)F | 1463 |
| ethynyl | C#CC(N)C(=O)NCCN | C#CC(N)C(=O)[N-]CCN | 1463 |
| 2-oxopropyl | CC(=O)CC(N)C(=O)NCCN | CC(=O)CC(N)C(=O)[N-]CCN | 1463 |
| methylthio | CSC(N)C(=O)NCCN | CSC(N)C(=O)[N-]CCN | 1464 |
| acetamido | CC(=O)NC(N)C(=O)NCCN | CC(=O)NC(N)C(=O)[N-]CCN | 1464 |
| acetyl | CC(=O)C(N)C(=O)NCCN | CC(=O)C(N)C(=O)[N-]CCN | 1466 |
| methoxycarbonyl | COC(=O)C(N)C(=O)NCCN | COC(=O)C(N)C(=O)[N-]CCN | 1467 |
| phenyl | NCCNC(=O)C(N)c1ccccc1 | NCC[N-]C(=O)C(N)c1ccccc1 | 1467 |
| mercapto | NCCNC(=O)C(N)S | NCC[N-]C(=O)C(N)S | 1469 |
| amino | NCCNC(=O)C(N)N | NCC[N-]C(=O)C(N)N | 1469 |
| hydroxymethyl | NCCNC(=O)C(N)CO | NCC[N-]C(=O)C(N)CO | 1472 |
| tert-butyl | CC(C)(C)C(N)C(=O)NCCN | CC(C)(C)C(N)C(=O)[N-]CCN | 1473 |
| methoxy | COC(N)C(=O)NCCN | COC(N)C(=O)[N-]CCN | 1473 |
| acetoxy | CC(=O)OC(N)C(=O)NCCN | CC(=O)OC(N)C(=O)[N-]CCN | 1476 |
| benzyl | NCCNC(=O)C(N)Cc1ccccc1 | NCC[N-]C(=O)C(N)Cc1ccccc1 | 1476 |
| isopropyl | CC(C)C(N)C(=O)NCCN | CC(C)C(N)C(=O)[N-]CCN | 1476 |
| vinyl | C=CC(N)C(=O)NCCN | C=CC(N)C(=O)[N-]CCN | 1476 |
| ethyl | CCC(N)C(=O)NCCN | CCC(N)C(=O)[N-]CCN | 1477 |
| methyl | CC(N)C(=O)NCCN | CC(N)C(=O)[N-]CCN | 1480 |
| cyclopropyl | NCCNC(=O)C(N)C1CC1 | NCC[N-]C(=O)C(N)C1CC1 | 1481 |
| aminomethyl | NCCNC(=O)C(N)CN | NCC[N-]C(=O)C(N)CN | 1482 |
| H | NCCNC(=O)CN | NCC[N-]C(=O)CN | 1487 |
| dimethylamino | CN(C)C(N)C(=O)NCCN | CN(C)C(N)C(=O)[N-]CCN | 1489 |